Conformers, computed (gas phase, atoms numbered as in the SMILES, hydrogens last, from a machine-learned potential, ±0.1 kcal/mol)

COC(=O)CC(=N)C1CCC1:

conformer: shape | energy above the lowest (kcal/mol)
1: C1-O2-C3-O4 1°; O2-C3-C5-C6 -175°; C3-C5-C6-N7 -117°; C5-C6-C8-C9 165° | 0.00
2: C1-O2-C3-O4 2°; O2-C3-C5-C6 74°; C3-C5-C6-N7 -129°; C5-C6-C8-C9 -85° | 0.78
3: C1-O2-C3-O4 0°; O2-C3-C5-C6 -179°; C3-C5-C6-N7 1°; C5-C6-C8-C9 72°; hydrogen bond N7-H···O4 2.04 Å | 1.04
4: C1-O2-C3-O4 0°; O2-C3-C5-C6 173°; C3-C5-C6-N7 -118°; C5-C6-C8-C9 130° | 1.23

COC(=O)CC(=N)F:

1: C1-O2-C3-O4 0°; O2-C3-C5-C6 180°; C3-C5-C6-N7 1°; hydrogen bond N7-H···O4 2.07 Å | 0.00
2: C1-O2-C3-O4 1°; O2-C3-C5-C6 -171°; C3-C5-C6-N7 -112° | 0.23
3: C1-O2-C3-O4 -1°; O2-C3-C5-C6 -35°; C3-C5-C6-N7 123° | 0.42
4: C1-O2-C3-O4 1°; O2-C3-C5-C6 46°; C3-C5-C6-N7 -123° | 2.53

14
COC(=O)CC(=N)F conformer 1, 0.00 kcal/mol
C -0.17 -1.62 1.98
O -0.66 -0.50 1.21
C 0.08 -0.20 0.14
O 1.07 -0.81 -0.19
C -0.53 0.98 -0.57
C 0.19 1.45 -1.80
N 1.21 1.04 -2.39
F -0.46 2.51 -2.30
H 0.83 -1.40 2.36
H -0.13 -2.51 1.36
H -0.87 -1.74 2.79
H -0.59 1.81 0.14
H -1.56 0.74 -0.83
H 1.58 0.24 -1.89

14
COC(=O)CC(=N)F conformer 2, 0.23 kcal/mol
C -2.32 1.33 -0.09
O -1.55 0.14 -0.27
C -0.25 0.27 0.01
O 0.26 1.30 0.38
C 0.48 -1.02 -0.25
C 1.89 -0.97 0.25
N 2.91 -0.97 -0.47
F 1.93 -0.94 1.60
H -1.96 2.11 -0.77
H -3.34 1.06 -0.34
H -2.25 1.68 0.93
H -0.06 -1.83 0.24
H 0.49 -1.21 -1.32
H 3.75 -0.93 0.09

14
COC(=O)CC(=N)F conformer 3, 0.42 kcal/mol
C -2.17 0.57 -0.74
O -0.98 0.09 -0.09
C 0.03 -0.18 -0.92
O -0.03 -0.06 -2.12
C 1.24 -0.70 -0.18
C 1.42 -0.07 1.17
N 1.48 -0.69 2.25
F 1.55 1.27 1.07
H -1.96 1.51 -1.24
H -2.53 -0.15 -1.46
H -2.89 0.72 0.06
H 1.13 -1.77 -0.04
H 2.11 -0.51 -0.80
H 1.62 -0.05 3.03

14
COC(=O)CC(=N)F conformer 4, 2.53 kcal/mol
C -1.45 1.54 1.04
O -0.82 0.51 0.27
C 0.28 -0.01 0.82
O 0.72 0.32 1.89
C 0.87 -1.08 -0.06
C 0.96 -0.66 -1.49
N 0.50 -1.17 -2.54
F 1.70 0.45 -1.61
H -2.31 1.86 0.46
H -0.76 2.37 1.19
H -1.75 1.15 2.01
H 1.87 -1.30 0.32
H 0.26 -1.98 0.02
H -0.04 -2.00 -2.32

COC(=O)CC(=N)S(C)(=O)=O:

1: C1-O2-C3-O4 1°; O2-C3-C5-C6 -162°; C3-C5-C6-N7 -9°; C5-C6-S8-C9 179°; hydrogen bond N7-H···O4 2.04 Å | 0.00
2: C1-O2-C3-O4 0°; O2-C3-C5-C6 -170°; C3-C5-C6-N7 -121°; C5-C6-S8-C9 -98° | 0.47
3: C1-O2-C3-O4 -7°; O2-C3-C5-C6 -74°; C3-C5-C6-N7 139°; C5-C6-S8-C9 -53°; hydrogen bond N7-H···O10 2.23 Å | 1.33

COC(=O)CC(=N)c1ccc(C)cc1:

1: C1-O2-C3-O4 -2°; O2-C3-C5-C6 -56°; C3-C5-C6-N7 114°; C5-C6-C8-C9 177° | 0.00
2: C1-O2-C3-O4 -2°; O2-C3-C5-C6 -50°; C3-C5-C6-N7 118°; C5-C6-C8-C9 -9° | 0.03
3: C1-O2-C3-O4 -2°; O2-C3-C5-C6 -49°; C3-C5-C6-N7 119°; C5-C6-C8-C9 -8° | 0.04
4: C1-O2-C3-O4 1°; O2-C3-C5-C6 48°; C3-C5-C6-N7 -130°; C5-C6-C8-C9 -153° | 0.14
5: C1-O2-C3-O4 0°; O2-C3-C5-C6 -178°; C3-C5-C6-N7 -1°; C5-C6-C8-C9 0°; hydrogen bond N7-H···O4 2.00 Å | 0.40

COCC(=N)CC(C)(C)C:

1: C1-O2-C3-C4 -180°; O2-C3-C4-N5 -4°; C3-C4-C6-C7 -102°; C4-C6-C7-C8 173°; hydrogen bond N5-H···O2 2.15 Å | 0.00
2: C1-O2-C3-C4 -82°; O2-C3-C4-N5 -11°; C3-C4-C6-C7 -101°; C4-C6-C7-C8 174°; hydrogen bond N5-H···O2 2.24 Å | 0.21
3: C1-O2-C3-C4 -85°; O2-C3-C4-N5 -5°; C3-C4-C6-C7 101°; C4-C6-C7-C8 -173°; hydrogen bond N5-H···O2 2.22 Å | 0.63
4: C1-O2-C3-C4 65°; O2-C3-C4-N5 -130°; C3-C4-C6-C7 100°; C4-C6-C7-C8 71° | 2.16

COCC(=N)CC(F)F:

1: C1-O2-C3-C4 177°; O2-C3-C4-N5 -1°; C3-C4-C6-C7 101°; C4-C6-C7-F8 179°; hydrogen bond N5-H···O2 2.17 Å | 0.00
2: C1-O2-C3-C4 -84°; O2-C3-C4-N5 -9°; C3-C4-C6-C7 -100°; C4-C6-C7-F8 61°; hydrogen bond N5-H···O2 2.26 Å | 0.37
3: C1-O2-C3-C4 85°; O2-C3-C4-N5 7°; C3-C4-C6-C7 -100°; C4-C6-C7-F8 63°; hydrogen bond N5-H···O2 2.25 Å | 0.78
4: C1-O2-C3-C4 -174°; O2-C3-C4-N5 6°; C3-C4-C6-C7 -52°; C4-C6-C7-F8 -48°; hydrogen bond N5-H···O2 2.14 Å | 1.45
5: C1-O2-C3-C4 83°; O2-C3-C4-N5 11°; C3-C4-C6-C7 -54°; C4-C6-C7-F8 -48°; hydrogen bond N5-H···O2 2.22 Å | 2.03

18
COCC(=N)CC(F)F conformer 1, 0.00 kcal/mol
C 2.81 1.07 0.51
O 1.58 0.58 1.00
C 0.58 0.59 0.01
C -0.68 -0.02 0.56
N -0.80 -0.49 1.73
C -1.84 -0.11 -0.39
C -1.96 -1.51 -0.94
F -3.03 -1.59 -1.77
F -0.86 -1.81 -1.68
H 3.17 0.46 -0.32
H 3.52 1.02 1.33
H 2.71 2.11 0.18
H 0.89 0.02 -0.88
H 0.37 1.62 -0.32
H 0.08 -0.38 2.24
H -1.73 0.57 -1.23
H -2.76 0.12 0.14
H -2.06 -2.26 -0.17

18
COCC(=N)CC(F)F conformer 2, 0.37 kcal/mol
C -1.80 0.03 -1.81
O -0.46 -0.34 -2.12
C 0.22 -0.81 -0.99
C 0.81 0.31 -0.16
N 0.85 1.53 -0.51
C 1.36 -0.09 1.19
C 0.37 0.24 2.27
F -0.78 -0.46 2.07
F 0.86 -0.14 3.48
H -2.24 0.41 -2.73
H -1.83 0.80 -1.04
H -2.37 -0.84 -1.47
H 1.04 -1.45 -1.34
H -0.43 -1.42 -0.36
H 0.43 1.62 -1.43
H 2.27 0.48 1.39
H 1.58 -1.15 1.24
H 0.12 1.30 2.31

18
COCC(=N)CC(F)F conformer 3, 0.78 kcal/mol
C 2.68 1.01 -0.02
O 1.54 1.22 0.79
C 0.34 1.00 0.09
C -0.07 -0.45 0.09
N 0.50 -1.37 0.75
C -1.30 -0.80 -0.72
C -2.49 -0.95 0.19
F -2.76 0.25 0.80
F -3.59 -1.27 -0.53
H 2.70 -0.01 -0.42
H 3.55 1.17 0.60
H 2.70 1.71 -0.86
H 0.41 1.36 -0.94
H -0.45 1.58 0.59
H 1.28 -0.95 1.28
H -1.14 -1.76 -1.22
H -1.54 -0.04 -1.46
H -2.35 -1.70 0.97

18
COCC(=N)CC(F)F conformer 4, 1.45 kcal/mol
C 2.82 -0.57 -0.65
O 1.76 -0.77 0.26
C 0.55 -0.27 -0.24
C -0.51 -0.38 0.83
N -0.29 -0.76 2.02
C -1.94 -0.06 0.44
C -2.13 1.27 -0.23
F -1.49 2.25 0.45
F -1.61 1.26 -1.49
H 2.62 -1.08 -1.60
H 3.71 -1.00 -0.20
H 2.97 0.49 -0.84
H 0.23 -0.83 -1.13
H 0.65 0.78 -0.54
H 0.71 -0.97 2.11
H -2.53 -0.09 1.35
H -2.32 -0.83 -0.24
H -3.18 1.55 -0.32